Computed positions (bohr), relaxed molecules. Atoms in the order of the SMILES, hydrogens last

C[Si](C)(C)CP(=O)(O)O

C1: at (-0.283, -1.374, 3.905)
Si2: at (0.880, -1.357, 0.586)
C3: at (4.154, -2.655, 0.387)
C4: at (-1.290, -3.193, -1.494)
C5: at (1.077, 2.047, -0.514)
P6: at (-1.890, 3.455, -1.127)
O7: at (-3.974, 2.904, 0.612)
O8: at (-1.261, 6.392, -1.338)
O9: at (-2.469, 2.584, -3.955)
H10: at (-2.106, -0.422, 4.011)
H11: at (-0.508, -3.302, 4.600)
H12: at (1.029, -0.401, 5.163)
H13: at (4.841, -2.650, -1.557)
H14: at (5.464, -1.540, 1.524)
H15: at (4.224, -4.598, 1.075)
H16: at (-3.233, -2.537, -1.285)
H17: at (-1.239, -5.192, -0.987)
H18: at (-0.763, -3.027, -3.479)
H19: at (2.000, 3.152, 0.964)
H20: at (2.229, 2.192, -2.218)
H21: at (-2.661, 7.387, -0.750)
H22: at (-4.224, 2.139, -4.122)

C[S@@](=O)[C@@H](N)C(=O)O

C1: at (-0.839, 3.610, -1.678)
S2: at (1.518, 1.201, -1.467)
O3: at (3.515, 2.199, 0.283)
C4: at (-0.336, -0.963, 0.526)
N5: at (-2.462, -1.890, -0.866)
C6: at (1.408, -3.092, 1.443)
O7: at (0.752, -5.262, 1.321)
O8: at (3.605, -2.380, 2.409)
H9: at (-2.495, 2.822, -2.604)
H10: at (-0.038, 5.126, -2.808)
H11: at (-1.257, 4.279, 0.221)
H12: at (-0.837, 0.191, 2.166)
H13: at (-2.327, -3.796, -1.001)
H14: at (-4.106, -1.471, -0.002)
H15: at (3.898, -0.577, 2.055)